## Reaction thermochemistry, computed (isolated molecules, 298.15 K, ±2 kJ/mol)

| reaction | type | reaction enthalpy (kJ/mol) | Gibbs energy of reaction (kJ/mol) |
| --- | --- | --- | --- |
| NCCSCBr + N = NCCSCN + Br | exchange of bromine for amino | 16 | 18 |
| NCCSCBr + Cl = NCCSCCl + Br | exchange of bromine for chlorine | 11 | 10 |
| NCCSCBr + ClCl = NCC(Cl)SCBr + Cl | chlorination of a saturated carbon | -124 | -122 |
| NCCSCBr + C = CCN + CSCBr | exchange of groups with methane | 17 | 7 |
| Cc1nc(CO)c[nH]1 + ClCl = OCc1c[nH]c(CCl)n1 + Cl | chlorination of a saturated carbon | -110 | -106 |
| Cc1nc(CO)c[nH]1 + C = CO + Cc1c[nH]c(C)n1 | exchange of groups with methane | 23 | 15 |
| Cc1nc(CO)c[nH]1 + ClCl = Cc1nc(CO)c(Cl)[nH]1 + Cl | chlorination of the aromatic ring | -110 | -108 |
| Cc1nc(CO)c[nH]1 = Cc1nc(C=O)c[nH]1 + [H][H] | loss of hydrogen from the alcohol | 61 | 26 |